Calculated enthalpies of isomers (isolated molecules, 298.15 K)

**C12H21N (±1 kJ/mol)**

{"isomer": "C1C[C@@H]2CC[C@@H]3CNC[C@@H]3C[C@H]2C1", "delta_h_relative_to_the_lowest_isomer_listed_kj_per_mol": 5}
{"isomer": "C1C[C@@H]2CC[C@H]3CNC[C@@H]3C[C@@H]2C1", "delta_h_relative_to_the_lowest_isomer_listed_kj_per_mol": 0}
{"isomer": "C1C[C@@H]2CC[C@@H]3CNC[C@@H]3C[C@@H]2C1", "delta_h_relative_to_the_lowest_isomer_listed_kj_per_mol": 8}
{"isomer": "C1C[C@@H]2CC[C@@H]3CNC[C@H]3C[C@@H]2C1", "delta_h_relative_to_the_lowest_isomer_listed_kj_per_mol": 8}

**C3H4ClN3 (±0.7 kJ/mol)**

{"isomer": "[N-]=[N+]=N/C=C\\CCl", "delta_h_relative_to_the_lowest_isomer_listed_kj_per_mol": 0}
{"isomer": "[N-]=[N+]=N/C=C/CCl", "delta_h_relative_to_the_lowest_isomer_listed_kj_per_mol": 1}

**C8H8ClN (±0.8 kJ/mol)**

{"isomer": "N#CC[C@H]1C=C[C@@H](Cl)C=C1", "delta_h_relative_to_the_lowest_isomer_listed_kj_per_mol": 0}
{"isomer": "N#CC[C@H]1C=C[C@H](Cl)C=C1", "delta_h_relative_to_the_lowest_isomer_listed_kj_per_mol": 0}

**C9H13NO2 (±2 kJ/mol)**

{"isomer": "C=CC[C@@H]1CCC=C[C@H]1[N+](=O)[O-]", "delta_h_relative_to_the_lowest_isomer_listed_kj_per_mol": 353}
{"isomer": "CC(=O)N[C@@H]1CCC=C1C(C)=O", "delta_h_relative_to_the_lowest_isomer_listed_kj_per_mol": 0}
{"isomer": "O=[N+]([O-])[C@@H]1CCC=C1C1CCC1", "delta_h_relative_to_the_lowest_isomer_listed_kj_per_mol": 372}
{"isomer": "C=C(C)[C@@H]1CCC=C[C@H]1[N+](=O)[O-]", "delta_h_relative_to_the_lowest_isomer_listed_kj_per_mol": 342}
{"isomer": "CC(=O)N[C@@H]1C=CCC[C@@H]1C=O", "delta_h_relative_to_the_lowest_isomer_listed_kj_per_mol": 28}
{"isomer": "O=[N+]([O-])[C@@H]1CCC=C[C@H]1C1CC1", "delta_h_relative_to_the_lowest_isomer_listed_kj_per_mol": 370}
{"isomer": "C=C(C)[C@@H]1C=CCC[C@H]1[N+](=O)[O-]", "delta_h_relative_to_the_lowest_isomer_listed_kj_per_mol": 337}
{"isomer": "CN(C)[C@H]1C=C[C@@H](C(=O)O)C=C1", "delta_h_relative_to_the_lowest_isomer_listed_kj_per_mol": 98}
{"isomer": "O=[N+]([O-])C1=CCC[C@@H]1C1CCC1", "delta_h_relative_to_the_lowest_isomer_listed_kj_per_mol": 390}
{"isomer": "O=[N+]([O-])/C(=C/C1CCC1)C1CC1", "delta_h_relative_to_the_lowest_isomer_listed_kj_per_mol": 483}
{"isomer": "CC(=O)N/C(=C\\[C@@H]1CO1)C1CC1", "delta_h_relative_to_the_lowest_isomer_listed_kj_per_mol": 225}
{"isomer": "CC(=O)O[C@H]1C=C[C@H](CN)C=C1", "delta_h_relative_to_the_lowest_isomer_listed_kj_per_mol": 78}